Geometry and vibrations of Cc1ccc2ncccc2c1CCC[C@@]12CCCC[C@@H]1CCN2, C21H28N2, calculated (gas phase, Å, at the energy minimum):

51
C21H28N2
C -0.4506 0.0234 -0.0872
C -3.4418 -3.1761 -1.3592
H 4.8444 0.9021 -0.6329
C 1.8066 1.0920 0.5986
H -5.4262 -1.8190 1.0284
H 1.9526 -1.0471 0.7515
H 4.4340 -1.2002 0.6710
C 1.8929 3.4344 1.1135
H 0.7769 0.6408 2.3373
H -5.1709 -3.8873 -0.3092
H -1.4398 0.3454 -1.9717
C 3.9497 -0.2609 0.9427
H -2.3124 -5.4008 -3.4588
C -4.6238 -1.9058 0.3071
C 4.7642 0.9299 0.4591
C -1.4041 -3.4591 -3.1559
H -0.7391 -0.0511 0.9660
H -0.7629 -1.5004 -2.6335
H -4.7233 0.2375 1.7344
H -0.6174 -3.6283 -3.8768
H -2.1851 1.1701 -0.6317
H -0.0032 -0.9366 -0.3509
N 1.5136 1.2594 2.0267
C -2.6988 -0.9003 -0.7623
C -4.4937 -3.0538 -0.4247
H 2.7082 2.5615 -0.7232
H 5.7802 0.8869 0.8543
H 0.1013 2.8631 2.2159
C 0.5474 1.1554 -0.2888
H -3.0352 0.6957 1.5333
H 1.5312 2.9825 3.2356
C -1.4912 -2.2808 -2.4646
C 2.5478 -0.2228 0.3519
C 1.1788 2.6734 2.2520
H 0.8640 1.1663 -1.3370
H 2.5675 4.2000 1.4940
H 2.6111 -0.3798 -0.7303
C 4.0840 2.2179 0.8957
H 3.8836 -0.2292 2.0317
H 0.0330 2.1045 -0.1137
C -2.3656 -4.4645 -2.9166
C -2.5363 -2.0958 -1.5259
C -3.7316 -0.8161 0.1530
H 4.0412 2.2364 1.9879
C -3.9418 0.4127 0.9981
H -4.2420 1.2678 0.3911
H 1.1672 3.9321 0.4727
C -1.7174 0.2293 -0.9222
N -3.3501 -4.3447 -2.0573
C 2.6632 2.3480 0.3476
H 4.6594 3.0923 0.5834

Frequencies (harmonic, cm-1): 12, 19, 39, 62, 88, 95, 116, 137, 145, 151, 170, 192, 208, 267, 282, 305, 312, 334, 349, 360, 371, 421, 438, 440, 444, 480, 486, 512, 538, 563, 588, 595, 610, 678, 696, 721, 733, 744, 762, 772, 783, 805, 822, 835, 851, 863, 877, 890, 895, 919, 924, 937, 964, 969, 983, 994, 996, 1015, 1025, 1034, 1045, 1051, 1059, 1062, 1066, 1085, 1092, 1096, 1116, 1122, 1149, 1165, 1174, 1182, 1187, 1214, 1224, 1233, 1246, 1254, 1259, 1272, 1276, 1288, 1295, 1300, 1318, 1326, 1333, 1353, 1358, 1359, 1374, 1375, 1386, 1394, 1397, 1399, 1402, 1406, 1420, 1443, 1444, 1482, 1483, 1485, 1486, 1493, 1495, 1503, 1504, 1510, 1512, 1522, 1540, 1544, 1616, 1637, 1659, 2998, 3007, 3010, 3011, 3020, 3026, 3035, 3038, 3039, 3048, 3051, 3063, 3064, 3068, 3072, 3074, 3075, 3088, 3095, 3098, 3109, 3126, 3162, 3175, 3191, 3209, 3210, 3539
Zero-point energy: 1189.0 kJ/mol
Entropy at 298.15 K (vibrations below 60 cm^-1 counted as 60): 611.3 J/(mol K)
Rotational constants (GHz): 0.495, 0.125, 0.107